Calculated reaction enthalpies from bond strengths (isolated molecules, 298.15 K, bond dissociation enthalpies in kJ/mol, ±2 kJ/mol):

CC(=O)C(NC(=O)c1ccccc1)C(=O)O + hydrogen ([H][H]) -> CC(=O)CNC(=O)c1ccccc1 + formic acid (O=CO); broken C-C in CC(=O)C(NC(=O)c1ccccc1)C(=O)O 307.3, H-H in hydrogen ([H][H]) 435.4; formed C-H in CC(=O)CNC(=O)c1ccccc1 339.7, C-H in formic acid (O=CO) 411.6; ΔH 742.7 - 751.3 = -8.6 kJ/mol

CCCN(C)C(=O)COC(C)=O + chlorine (ClCl) -> CC(=O)OCl + CCCN(C)C(=O)CCl; broken O-C in CCCN(C)C(=O)COC(C)=O 353.2, Cl-Cl in chlorine (ClCl) 242.0; formed O-Cl in CC(=O)OCl 196.7, C-Cl in CCCN(C)C(=O)CCl 329.6; ΔH 595.2 - 526.3 = 68.9 kJ/mol

CS(=O)(=O)CC(=O)CF + water (O) -> CS(=O)(=O)CC(=O)O + fluoromethane (CF); broken C-C in CS(=O)(=O)CC(=O)CF 356.9, O-H in water (O) 496.4; formed C-O in CS(=O)(=O)CC(=O)O 461.1, C-H in fluoromethane (CF) 422.7; ΔH 853.3 - 883.8 = -30.5 kJ/mol